# Computed tautomeric equilibria (isolated molecules, 298.15 K, ±0.6 kcal/mol)

tautomer A,tautomer B,ΔH (A to B) (kcal/mol),ΔG (A to B) (kcal/mol),B at equilibrium (%)
OC=COc1cccc(C2CC2)c1,O=CCOc1cccc(C2CC2)c1,-5.8,-5.7,>99